Electron affinities of radicals, computed (gas phase, 298.15 K, ±0.5 kcal/mol)

| radical | anion | electron affinity (kcal/mol) |
| --- | --- | --- |
| [CH2]C(=O)N(C)CC(=O)OC | [CH2-]C(=O)N(C)CC(=O)OC | 40.3 |
| COC(=O)[CH]N(C)C(C)=O | COC(=O)[CH-]N(C)C(C)=O | 43.3 |